## Enthalpies of isomers (computed, isolated molecules, 298.15 K, machine-learned potential, ±0.9 kJ/mol)

### C8H13N

isomer            relative enthalpy (kJ/mol)
C=CC/C=C/C(=C)CN  0.0
C=CC/C=C\C(=C)CN  10.8

### C10H12O2

isomer                           relative enthalpy (kJ/mol)
C=CC[C@H]1C=C[C@@H](C(=O)O)C=C1  0.0
C=CC[C@H]1C=C[C@H](C(=O)O)C=C1   0.9